Bond dissociation enthalpy by substituent, computed (isolated molecules, 298.15 K, ±0.5 kcal/mol):

substituent,molecule,product,bond dissociation enthalpy (kcal/mol)
isopropyl,CC(C)c1cccc(NC(=O)C[N+](=O)[O-])c1,CC(C)c1[c]ccc(NC(=O)C[N+](=O)[O-])c1 + [H],113.1
nitro,O=C(C[N+](=O)[O-])Nc1cccc([N+](=O)[O-])c1,O=C(C[N+](=O)[O-])Nc1cc[c]c([N+](=O)[O-])c1 + [H],116.4
methylsulfonyl,CS(=O)(=O)c1cccc(NC(=O)C[N+](=O)[O-])c1,CS(=O)(=O)c1[c]ccc(NC(=O)C[N+](=O)[O-])c1 + [H],115.2
methoxy,COc1cccc(NC(=O)C[N+](=O)[O-])c1,COc1[c]ccc(NC(=O)C[N+](=O)[O-])c1 + [H],114.1
hydroxymethyl,O=C(C[N+](=O)[O-])Nc1cccc(CO)c1,O=C(C[N+](=O)[O-])Nc1cc[c]c(CO)c1 + [H],113.4
chloro,O=C(C[N+](=O)[O-])Nc1cccc(Cl)c1,O=C(C[N+](=O)[O-])Nc1cc[c]c(Cl)c1 + [H],115.3
tert-butyl,CC(C)(C)c1cccc(NC(=O)C[N+](=O)[O-])c1,CC(C)(C)c1[c]ccc(NC(=O)C[N+](=O)[O-])c1 + [H],112.2
acetyl,CC(=O)c1cccc(NC(=O)C[N+](=O)[O-])c1,CC(=O)c1[c]ccc(NC(=O)C[N+](=O)[O-])c1 + [H],112.8

substituent,molecule,product,bond dissociation enthalpy (kcal/mol)
dimethylamino,CN(C)CNCC(F)(F)F,CN(C)[CH]NCC(F)(F)F + [H],92.2
acetyl,CC(=O)CNCC(F)(F)F,CC(=O)[CH]NCC(F)(F)F + [H],76.9
cyano,N#CCNCC(F)(F)F,N#C[CH]NCC(F)(F)F + [H],84.0
ethyl,CCCNCC(F)(F)F,CC[CH]NCC(F)(F)F + [H],92.8
chloro,FC(F)(F)CNCCl,FC(F)(F)CN[CH]Cl + [H],96.5
amino,NCNCC(F)(F)F,N[CH]NCC(F)(F)F + [H],91.9
H,CNCC(F)(F)F,[CH2]NCC(F)(F)F + [H],93.3
tert-butyl,CC(C)(C)CNCC(F)(F)F,CC(C)(C)[CH]NCC(F)(F)F + [H],93.2

substituent,molecule,product,bond dissociation enthalpy (kcal/mol)
chloromethyl,FC(F)(F)c1cccc(CCl)c1,FC(F)(F)c1[c]ccc(CCl)c1 + [H],114.5
cyano,N#Cc1cccc(C(F)(F)F)c1,N#Cc1cc[c]c(C(F)(F)F)c1 + [H],114.6
H,FC(F)(F)c1ccccc1,FC(F)(F)c1[c]cccc1 + [H],114.1
cyclobutyl,FC(F)(F)c1cccc(C2CCC2)c1,FC(F)(F)c1[c]ccc(C2CCC2)c1 + [H],114.4
methoxy,COc1cccc(C(F)(F)F)c1,COc1cc[c]c(C(F)(F)F)c1 + [H],115.2
carbamoyl,NC(=O)c1cccc(C(F)(F)F)c1,NC(=O)c1cc[c]c(C(F)(F)F)c1 + [H],114.4
acetoxy,CC(=O)Oc1cccc(C(F)(F)F)c1,CC(=O)Oc1cc[c]c(C(F)(F)F)c1 + [H],114.7
ethynyl,C#Cc1cccc(C(F)(F)F)c1,C#Cc1cc[c]c(C(F)(F)F)c1 + [H],114.4